**Conformers, calculated (isolated molecules, atoms numbered as in the SMILES, hydrogens last, ±0.4 kJ/mol)**

C=C[C@@H](SC)S/C=C\CN

conformer	shape	ΔE (kJ/mol)
1	C1-C2-C3-S4 -10°; C2-C3-S4-C5 -174°; C2-C3-S6-C7 -62°; C3-S6-C7-C8 159°; C7-C8-C9-N10 -139°	0.0
2	C1-C2-C3-S4 112°; C2-C3-S4-C5 -71°; C2-C3-S6-C7 171°; C3-S6-C7-C8 -156°; C7-C8-C9-N10 138°	0.9
3	C1-C2-C3-S4 113°; C2-C3-S4-C5 -69°; C2-C3-S6-C7 173°; C3-S6-C7-C8 155°; C7-C8-C9-N10 -135°	1.1
4	C1-C2-C3-S4 122°; C2-C3-S4-C5 -64°; C2-C3-S6-C7 67°; C3-S6-C7-C8 152°; C7-C8-C9-N10 -135°	2.8
5	C1-C2-C3-S4 9°; C2-C3-S4-C5 70°; C2-C3-S6-C7 172°; C3-S6-C7-C8 153°; C7-C8-C9-N10 -136°	2.9

N#C[C@@H](COc1ccccc1)OC(F)(F)F

conformer	shape	ΔE (kJ/mol)
1	C2-C3-C4-O5 -169°; C3-C4-O5-C6 -176°; C4-O5-C6-C7 -4°; C2-C3-O12-C13 95°; C3-O12-C13-F14 63°	0.0
2	C2-C3-C4-O5 -171°; C3-C4-O5-C6 75°; C4-O5-C6-C7 10°; C2-C3-O12-C13 96°; C3-O12-C13-F14 -58°	1.6
3	C2-C3-C4-O5 -62°; C3-C4-O5-C6 178°; C4-O5-C6-C7 -178°; C2-C3-O12-C13 92°; C3-O12-C13-F14 63°	1.9

N[C@@H]1CC(=O)N(Cc2ccccc2)C1

conformer	shape	ΔE (kJ/mol)
1	H15-N1-C2-C3 -62°; C4-N6-C7-C8 93°; N6-C7-C8-C9 103°	0.0
2	H15-N1-C2-C3 61°; C4-N6-C7-C8 -102°; N6-C7-C8-C9 67°	0.3
3	H15-N1-C2-C3 -68°; C4-N6-C7-C8 -92°; N6-C7-C8-C9 75°	0.5
4	H15-N1-C2-C3 56°; C4-N6-C7-C8 93°; N6-C7-C8-C9 105°	0.6
5	H15-N1-C2-C3 64°; C4-N6-C7-C8 -93°; N6-C7-C8-C9 72°	1.4

C=C(C)[C@@H](O)CCc1ccccc1

conformer	shape	ΔE (kJ/mol)
1	C1-C2-C4-O5 118°; C2-C4-O5-H20 -58°; C2-C4-C6-C7 176°; C4-C6-C7-C8 -60°; C6-C7-C8-C9 104°	0.0
2	C1-C2-C4-O5 116°; C2-C4-O5-H20 -60°; C2-C4-C6-C7 60°; C4-C6-C7-C8 62°; C6-C7-C8-C9 64°	0.1
3	C1-C2-C4-O5 117°; C2-C4-O5-H20 -57°; C2-C4-C6-C7 175°; C4-C6-C7-C8 180°; C6-C7-C8-C9 -82°	2.5
4	C1-C2-C4-O5 116°; C2-C4-O5-H20 -57°; C2-C4-C6-C7 59°; C4-C6-C7-C8 178°; C6-C7-C8-C9 90°	2.5
5	C1-C2-C4-O5 -3°; C2-C4-O5-H20 74°; C2-C4-C6-C7 -55°; C4-C6-C7-C8 -65°; C6-C7-C8-C9 111°	4.0

O=C(Cc1cccs1)[C@@H](O)F

conformer	shape	ΔE (kJ/mol)
1	O1-C2-C3-C4 133°; C2-C3-C4-C5 103°; O1-C2-C9-O10 -5°; C2-C9-O10-H18 18°; hydrogen bond O10-H···O1 2.05 Å	0.0
2	O1-C2-C3-C4 -5°; C2-C3-C4-C5 99°; O1-C2-C9-O10 -10°; C2-C9-O10-H18 20°; hydrogen bond O10-H···O1 2.06 Å	5.6
3	O1-C2-C3-C4 -122°; C2-C3-C4-C5 -99°; O1-C2-C9-O10 101°; C2-C9-O10-H18 53°	8.5
4	O1-C2-C3-C4 -56°; C2-C3-C4-C5 89°; O1-C2-C9-O10 -4°; C2-C9-O10-H18 18°; hydrogen bond O10-H···O1 2.06 Å	9.4

18
O=C(Cc1cccs1)[C@@H](O)F conformer 1, 0.0 kJ/mol
O -2.5916 -1.4853 0.0371
C -1.4686 -1.1094 -0.2023
C -1.1593 0.1654 -0.9510
C -0.0953 0.9803 -0.2840
C 1.2190 1.1032 -0.6393
C 1.9640 1.9089 0.2657
C 1.2000 2.3753 1.2958
S -0.4228 1.8444 1.1681
C -0.2894 -2.0081 0.2010
O -0.7139 -3.0880 0.8994
F 0.2824 -2.3826 -1.0177
H -2.0917 0.7146 -1.0673
H -0.8036 -0.1234 -1.9419
H 1.6345 0.6248 -1.5138
H 3.0132 2.1334 0.1548
H 1.4982 3.0091 2.1131
H 0.4876 -1.4847 0.7526
H -1.6628 -3.1779 0.7297

18
O=C(Cc1cccs1)[C@@H](O)F conformer 2, 5.6 kJ/mol
O 1.5014 1.1347 0.0489
C 0.9315 0.6056 0.9710
C -0.2636 -0.3076 0.8419
C -0.7912 -0.4398 -0.5458
C -0.5552 -1.4488 -1.4369
C -1.1896 -1.2387 -2.6917
C -1.8940 -0.0703 -2.7261
S -1.7871 0.7740 -1.2418
C 1.4163 0.8987 2.3997
O 2.5881 1.5756 2.3911
F 0.3932 1.6605 2.9641
H -1.0226 0.0488 1.5418
H 0.0469 -1.2889 1.2125
H 0.0513 -2.3106 -1.2005
H -1.1283 -1.9210 -3.5247
H -2.4710 0.3363 -3.5387
H 1.5063 0.0075 3.0190
H 2.6674 1.9842 1.5163

18
O=C(Cc1cccs1)[C@@H](O)F conformer 3, 8.5 kJ/mol
O 2.4304 -1.6009 1.1013
C 1.5168 -0.8131 1.1015
C 0.0613 -1.2426 1.0275
C -0.6501 -0.6514 -0.1529
C -1.4686 0.4470 -0.1841
C -1.9169 0.7663 -1.4961
C -1.4273 -0.0952 -2.4352
S -0.4269 -1.2942 -1.7344
C 1.8188 0.6880 1.1771
O 1.7381 1.3229 -0.0339
F 0.9183 1.2432 2.0771
H -0.4380 -0.9059 1.9360
H 0.0506 -2.3301 1.0015
H -1.7291 1.0044 0.7033
H -2.5717 1.5913 -1.7279
H -1.6071 -0.0945 -3.4967
H 2.8215 0.8364 1.5664
H 0.8800 1.1286 -0.4305

18
O=C(Cc1cccs1)[C@@H](O)F conformer 4, 9.4 kJ/mol
O 1.0572 -0.1477 -1.8126
C 1.1537 -0.7368 -0.7637
C -0.0412 -1.1867 0.0518
C -0.9535 -0.0455 0.3774
C -2.0004 0.4277 -0.3628
C -2.6155 1.5687 0.2210
C -2.0178 1.9394 1.3909
S -0.7087 0.9109 1.7849
C 2.5505 -1.0086 -0.1934
O 3.5221 -0.6026 -1.0442
F 2.5806 -0.2872 0.9986
H 0.2967 -1.6903 0.9562
H -0.5825 -1.9123 -0.5578
H -2.3119 -0.0237 -1.2925
H -3.4612 2.0854 -0.2047
H -2.2792 2.7549 2.0431
H 2.7042 -2.0518 0.0804
H 3.1069 0.0061 -1.6726

NC[C@@H](O)c1nnc(NO)s1

conformer	shape	ΔE (kJ/mol)
1	H12-N1-C2-C3 158°; N1-C2-C3-O4 -55°; C2-C3-O4-H17 40°; C2-C3-C5-N6 21°; N7-C8-N9-O10 147°; hydrogen bond O4-H···N1 2.18 Å	0.0
2	H12-N1-C2-C3 158°; N1-C2-C3-O4 -55°; C2-C3-O4-H17 40°; C2-C3-C5-N6 21°; N7-C8-N9-O10 -146°; hydrogen bond O4-H···N1 2.18 Å	0.5
3	H12-N1-C2-C3 -160°; N1-C2-C3-O4 53°; C2-C3-O4-H17 -36°; C2-C3-C5-N6 73°; N7-C8-N9-O10 146°; hydrogen bond O4-H···N1 2.14 Å	6.1
4	H12-N1-C2-C3 60°; N1-C2-C3-O4 -64°; C2-C3-O4-H17 135°; C2-C3-C5-N6 -131°; N7-C8-N9-O10 147°; hydrogen bond O4-H···N6 2.05 Å	12.3

19
NC[C@@H](O)c1nnc(NO)s1 conformer 1, 0.0 kJ/mol
N -2.2741 1.1519 -1.0513
C -1.9707 1.5270 0.3286
C -1.3223 0.3271 1.0056
O -2.1425 -0.8138 0.8834
C 0.0365 0.0531 0.4127
N 0.7364 0.9250 -0.2432
N 1.9622 0.4414 -0.6377
C 2.1177 -0.7949 -0.2749
N 3.2241 -1.5396 -0.6743
O 3.5938 -2.4644 0.3402
S 0.8042 -1.4910 0.5938
H -2.9960 1.7431 -1.4356
H -1.4482 1.2688 -1.6240
H -1.3209 2.3985 0.4178
H -2.9061 1.7266 0.8486
H -1.2058 0.5203 2.0729
H -2.4943 -0.7588 -0.0172
H 4.0094 -0.9156 -0.8196
H 3.5964 -3.3046 -0.1257

19
NC[C@@H](O)c1nnc(NO)s1 conformer 2, 0.5 kJ/mol
N -1.9248 -0.9987 -1.6050
C -0.8058 -0.4168 -2.3444
C -0.2649 0.7486 -1.5280
O -1.2960 1.6618 -1.2253
C 0.3773 0.2549 -0.2556
N 0.8105 -0.9531 -0.0756
N 1.3474 -1.1490 1.1761
C 1.3038 -0.0601 1.8804
N 1.8979 0.0211 3.1369
O 1.1478 0.8762 3.9895
S 0.5670 1.2964 1.1179
H -2.5335 -1.5164 -2.2211
H -1.5734 -1.6454 -0.9107
H -0.0028 -1.1227 -2.5608
H -1.1828 -0.0100 -3.2812
H 0.4814 1.2946 -2.1067
H -2.0603 1.1012 -1.0270
H 1.9093 -0.8996 3.5602
H 1.8017 1.5169 4.2803

19
NC[C@@H](O)c1nnc(NO)s1 conformer 3, 6.1 kJ/mol
N 1.3101 1.6914 2.7387
C 0.2995 1.2501 1.7788
C 1.0175 0.8770 0.4849
O 2.0486 -0.0445 0.7561
C 0.0691 0.2470 -0.4836
N -0.8372 0.9096 -1.1276
N -1.6047 0.1044 -1.9365
C -1.2415 -1.1378 -1.8435
N -1.9500 -2.1554 -2.4812
O -1.0644 -3.1861 -2.9027
S 0.0872 -1.4561 -0.7947
H 0.9599 1.6426 3.6838
H 1.5739 2.6526 2.5672
H -0.1776 0.3526 2.1733
H -0.4774 1.9854 1.5596
H 1.4198 1.7856 0.0231
H 2.4007 0.2304 1.6143
H -2.3909 -1.7774 -3.3121
H -1.4424 -3.9712 -2.4981

19
NC[C@@H](O)c1nnc(NO)s1 conformer 4, 12.3 kJ/mol
N -1.8833 -1.2346 1.0809
C -0.5777 -1.6884 1.5303
C 0.3797 -1.7191 0.3510
O -0.0744 -2.6817 -0.5741
C 0.4911 -0.3822 -0.3277
N 0.3723 -0.2712 -1.6114
N 0.4998 1.0221 -2.0586
C 0.7373 1.8328 -1.0772
N 1.0338 3.1771 -1.2831
O 0.5332 3.9640 -0.2104
S 0.7888 1.1112 0.4902
H -2.2321 -1.8775 0.3818
H -2.5442 -1.2301 1.8444
H -0.1955 -0.9935 2.2815
H -0.5722 -2.6903 1.9723
H 1.3730 -2.0025 0.7172
H -0.0177 -2.2804 -1.4512
H 0.5792 3.4916 -2.1328
H 1.3088 4.4527 0.0769